# Calculated bonds broken and formed (isolated molecules, 298.15 K, bond dissociation enthalpies in kcal/mol, from a machine-learned potential, ±0.5 kcal/mol)

O=CC(CC(=O)O)C1CO1 + OO -> O=C(O)O + O=CC(CO)C1CO1; broken C-C in O=CC(CC(=O)O)C1CO1 93.8, O-O in OO 50.1; formed C-O in O=C(O)O 111.2, C-O in O=CC(CO)C1CO1 95.9; ΔH 143.9 - 207.1 = -63.2 kcal/mol